**Calculated isomers (gas phase, 298.15 K)**

C9H15NO5S (±1.1 kJ/mol):

isomer,ΔH relative to the lowest isomer listed (kJ/mol)
CC(=O)N[C@@H]1[C@H](C=O)CCO[C@@H]1S(C)(=O)=O,7.0
CC(=O)N[C@H]1[C@H](C=O)CCO[C@@H]1S(C)(=O)=O,5.5
CC(=O)N[C@@H]1[C@H](C=O)CCO[C@H]1S(C)(=O)=O,1.5
CC(=O)N[C@@H]1[C@@H](C=O)CCO[C@@H]1S(C)(=O)=O,0.0

C8H14OS (±1.9 kJ/mol):

isomer,ΔH relative to the lowest isomer listed (kJ/mol)
C=C[C@@H](O/C=C\CC)SC,95.5
C=CO[C@@H](/C=C/CC)SC,85.3
C=CO[C@@H](/C=C\SC)CC,76.0
CS[C@@H](C=O)/C=C/C(C)C,12.3
CC(C)(C)/C=C/[C@@H](S)C=O,0.0

C6H9F3N2O2S (±3 kJ/mol):

isomer,ΔH relative to the lowest isomer listed (kJ/mol)
NC(=O)[C@@H]1C[C@H](N)S[C@H]1OC(F)(F)F,41.5
NC(=O)CNC(=O)[C@@H](CS)C(F)(F)F,0.0